Isomers (calculated, isolated molecules, 298.15 K):

**C14H22FN4OPS (±1.3 kJ/mol)**

| isomer | relative enthalpy (kJ/mol) |
| --- | --- |
| CP(C)[C@H]1N[C@@H]2[C@H](NC(=O)Nc3ccsc3)[C@H](F)CC[C@H]2N1 | 0.0 |
| CP(C)[C@H]1N[C@H]2[C@@H](NC(=O)Nc3ccsc3)[C@H](F)CC[C@H]2N1 | 1.5 |
| CP(C)[C@H]1N[C@H]2[C@@H](NC(=O)Nc3ccsc3)[C@@H](F)CC[C@@H]2N1 | 1.9 |
| CP(C)[C@H]1N[C@H]2[C@H](NC(=O)Nc3ccsc3)[C@H](F)CC[C@@H]2N1 | 3.7 |

**C4H8ClNS (±0.7 kJ/mol)**

| isomer | relative enthalpy (kJ/mol) |
| --- | --- |
| C/N=C(\CS)CCl | 0.0 |
| C/N=C(/CS)CCl | 1.0 |

**C9H11NO2 (±0.9 kJ/mol)**

| isomer | relative enthalpy (kJ/mol) |
| --- | --- |
| CC(=O)[C@H]1C[C@H](C#N)CCC1=O | 0.0 |
| CC(=O)[C@H]1C[C@@H](C#N)CCC1=O | 11.0 |

**C9H11F3O (±1 kJ/mol)**

| isomer | relative enthalpy (kJ/mol) |
| --- | --- |
| C=C(C)/C(=C/OC(F)(F)F)C1CC1 | 0.0 |
| C=C(C)/C(=C\OC(F)(F)F)C1CC1 | 5.5 |

**C9H10O2S (±2 kJ/mol)**

| isomer | relative enthalpy (kJ/mol) |
| --- | --- |
| O=C(O)c1cccc(CCS)c1 | 0.0 |
| O=C(O)CCc1cccc(S)c1 | 4.6 |
| Cc1cccc(C(=O)OCS)c1 | 36.2 |
| CC(=O)COc1cccc(S)c1 | 119.3 |
| CSCOc1cccc(C=O)c1 | 139.2 |
| CS(=O)(=O)/C=C/c1ccccc1 | 149.2 |
| C[S@](=O)c1cccc(CC=O)c1 | 174.9 |
| C[S@](=O)/C=C/c1cccc(O)c1 | 190.8 |

**C12H17N5O3 (±4 kJ/mol)**

| isomer | relative enthalpy (kJ/mol) |
| --- | --- |
| NC(=O)[C@H]1CN[C@H](C(=O)c2cccnn2)N[C@@H]1CCO | 0.0 |
| COC(=O)c1cnn(CC(=O)N2[C@H](C)[C@H]3CCN[C@H]32)n1 | 15.8 |
| O=C(N[C@H]1Cc2cnnc(NO)c2CO1)[C@H]1CCNC1 | 141.7 |

**C2H6OSi (±0.6 kJ/mol)**

| isomer | relative enthalpy (kJ/mol) |
| --- | --- |
| O/C=C/[SiH3] | 0.0 |
| O/C=C\[SiH3] | 2.1 |

**C6H8N2O4S2 (±1 kJ/mol)**

| isomer | relative enthalpy (kJ/mol) |
| --- | --- |
| N#C[C@H]1SC[C@H](C(=O)O)[C@H]1S(N)(=O)=O | 0.0 |
| N#C[C@H]1SC[C@H](C(=O)O)[C@@H]1S(N)(=O)=O | 0.1 |
| N#C[C@H]1SC[C@@H](C(=O)O)[C@@H]1S(N)(=O)=O | 2.1 |
| N#C[C@H]1SC[C@@H](C(=O)O)[C@H]1S(N)(=O)=O | 10.2 |